## Electron affinities of radicals, calculated (gas phase, 298.15 K, machine-learned potential, ±0.5 kcal/mol)

| radical | anion | electron affinity (kcal/mol) |
| --- | --- | --- |
| CC(C)C1CCCC[C]1C(N)=O | CC(C)C1CCCC[C-]1C(N)=O | 32.6 |
| CC(C)C1CCCCC1C([NH])=O | CC(C)C1CCCCC1C([NH-])=O | 68.6 |